Calculated positions (Å), displacements from the relaxed shape (Å), forces (kJ/mol/Å, ±0.9) and work on the way back, half of force times distance (kJ/mol), distorted molecules. Atoms in the order of the SMILES, hydrogens last

**COC(CC(N)=O)(OC)SC**

Positions:
C1 -0.024 -1.998 1.369
O2 -0.923 -1.086 0.605
C3 -0.109 -0.052 -0.145
C4 0.704 0.699 0.647
C5 0.359 1.074 2.039
N6 -0.719 2.075 1.867
O7 0.582 0.790 3.132
O8 0.791 -0.633 -1.147
C9 0.278 -1.666 -1.923
S10 -1.585 0.902 -1.087
C11 -0.392 1.695 -1.959
H12 0.779 -2.566 0.867
H13 -0.616 -2.768 1.853
H14 0.325 -1.442 1.986
H15 1.692 0.263 1.206
H16 1.214 1.545 -0.040
H17 -1.316 1.966 1.118
H18 -1.346 2.251 2.843
H19 -0.294 -1.207 -2.668
H20 1.023 -1.967 -2.626
H21 -0.137 -2.629 -1.439
H22 -0.944 2.386 -2.695
H23 0.407 1.220 -2.636
H24 0.172 2.491 -1.606

Displacements:
C1 0.005 0.065 0.030
O2 -0.130 0.073 0.068
C3 -0.073 0.151 -0.005
C4 -0.119 0.037 -0.137
C5 0.199 -0.006 -0.047
N6 0.175 0.146 -0.112
O7 -0.018 0.081 -0.028
O8 -0.082 0.132 -0.110
C9 -0.047 0.028 0.042
S10 -0.227 0.155 -0.079
C11 -0.060 -0.087 0.108
H12 0.013 -0.043 0.114
H13 0.114 0.058 0.189
H14 -0.070 0.118 -0.220
H15 -0.016 0.174 0.153
H16 0.059 0.003 -0.274
H17 0.070 -0.010 0.017
H18 0.068 0.161 0.019
H19 0.120 0.011 -0.059
H20 -0.140 0.079 -0.070
H21 0.010 -0.098 0.013
H22 0.069 0.091 0.046
H23 0.055 0.053 0.009
H24 -0.052 -0.032 -0.108

Forces:
C1 -427.8 -545.5 -673.8
O2 232.1 8.9 -135.3
C3 -435.4 -587.8 -287.7
C4 868.6 318.7 346.2
C5 -814.9 574.8 -396.9
N6 14.1 46.8 583.2
O7 315.2 -245.1 368.3
O8 -68.0 32.3 243.6
C9 -13.1 -154.8 -28.6
S10 117.1 -224.9 225.8
C11 93.7 256.8 -585.1
H12 -45.1 70.0 -67.1
H13 -53.5 26.4 -12.0
H14 447.4 592.2 757.1
H15 -109.8 -74.8 -284.4
H16 -133.3 -139.9 197.0
H17 -123.9 -27.1 -200.4
H18 237.6 -70.1 -341.0
H19 -242.2 32.8 -62.9
H20 147.3 -52.7 30.8
H21 35.3 196.4 -40.2
H22 25.2 -117.1 43.3
H23 -162.1 -40.2 100.6
H24 95.5 123.9 219.5

Work:
C1 28.9
O2 19.4
C3 27.8
C4 69.5
C5 73.5
N6 28.0
O7 17.9
O8 8.5
C9 2.5
S10 39.6
C11 45.6
H12 5.6
H13 3.4
H14 64.0
H15 27.4
H16 31.1
H17 5.9
H18 0.8
H19 12.5
H20 13.5
H21 9.7
H22 3.5
H23 5.1
H24 16.3

Sum of the work: 559.9 kJ/mol. Energy above the relaxed shape: 576.7 kJ/mol

**COC(=O)/C=C(/c1ccncc1)C1CC1**

Positions:
C1 0.642 -4.212 2.323
O2 0.925 -3.213 1.338
C3 0.099 -2.148 1.376
O4 -0.800 -2.051 2.177
C5 0.481 -1.193 0.320
C6 -0.103 -0.003 0.083
C7 0.440 0.806 -1.041
C8 -0.105 0.725 -2.321
C9 0.440 1.501 -3.336
N10 1.467 2.338 -3.164
C11 1.985 2.407 -1.936
C12 1.571 1.683 -0.738
C13 -1.226 0.559 0.857
C14 -1.290 2.051 1.116
C15 -2.267 1.427 0.179
H16 1.390 -4.982 2.178
H17 -0.357 -4.614 2.178
H18 0.713 -3.789 3.321
H19 1.307 -1.507 -0.302
H20 -0.933 0.060 -2.525
H21 0.033 1.448 -4.338
H22 2.820 3.084 -1.810
H23 1.980 1.767 0.115
H24 -1.582 -0.074 1.651
H25 -0.517 2.669 0.686
H26 -1.630 2.350 2.095
H27 -3.285 1.293 0.509
H28 -2.146 1.633 -0.872

Displacements:
C1 0.000 0.000 0.000
O2 0.000 0.000 0.000
C3 0.000 0.000 0.000
O4 0.000 0.000 0.000
C5 0.000 0.000 0.000
C6 0.000 0.000 0.000
C7 0.000 0.000 0.000
C8 0.000 0.000 0.000
C9 0.000 0.000 0.000
N10 0.000 0.000 0.000
C11 0.000 0.000 0.000
C12 0.056 0.011 0.117
C13 0.000 0.000 0.000
C14 0.000 0.000 0.000
C15 0.000 0.000 0.000
H16 0.000 0.000 0.000
H17 0.000 0.000 0.000
H18 0.000 0.000 0.000
H19 0.000 0.000 0.000
H20 0.000 0.000 0.000
H21 0.000 0.000 0.000
H22 0.000 0.000 0.000
H23 0.000 0.000 0.000
H24 0.000 0.000 0.000
H25 0.000 0.000 0.000
H26 0.000 0.000 0.000
H27 0.000 0.000 0.000
H28 0.000 0.000 0.000

Forces:
C1 2.1 0.0 -2.3
O2 -0.8 -2.7 1.6
C3 6.0 2.8 -3.3
O4 -3.7 0.0 3.3
C5 -3.1 -3.3 4.5
C6 -15.0 -12.2 -10.3
C7 160.4 92.0 143.6
C8 38.6 28.2 17.3
C9 -4.9 -4.5 -2.4
N10 -5.4 -19.7 50.2
C11 26.4 -47.4 222.8
C12 -477.5 -99.8 -993.4
C13 -2.4 -0.2 2.4
C14 0.0 0.9 3.5
C15 -2.1 -1.6 0.9
H16 -0.9 0.7 0.0
H17 -0.1 0.3 0.4
H18 -0.2 -0.1 0.6
H19 0.1 -0.4 -1.4
H20 0.7 -0.6 6.3
H21 0.8 0.6 -0.5
H22 4.2 9.4 -19.4
H23 276.0 56.3 578.2
H24 -0.2 0.5 -0.1
H25 -0.5 0.0 -0.3
H26 0.2 0.0 -0.5
H27 1.1 -0.4 0.2
H28 0.5 0.8 -2.2

Work:
C1 0.0
O2 0.0
C3 0.0
O4 0.0
C5 0.0
C6 0.0
C7 0.0
C8 0.0
C9 0.0
N10 0.0
C11 0.0
C12 72.0
C13 0.0
C14 0.0
C15 0.0
H16 0.0
H17 0.0
H18 0.0
H19 0.0
H20 0.0
H21 0.0
H22 0.0
H23 0.0
H24 0.0
H25 0.0
H26 0.0
H27 0.0
H28 0.0

Sum of the work: 72.0 kJ/mol. Energy above the relaxed shape: 67.8 kJ/mol

**Nc1ccc(/C=C/C=C/C=C\C(F)F)cc1**

Positions:
N1 2.118 -1.794 5.520
C2 1.402 -1.510 4.249
C3 2.104 -1.044 3.120
C4 1.440 -0.632 2.105
C5 -0.074 -0.982 1.855
C6 -0.683 -0.663 0.605
C7 -0.361 0.087 -0.408
C8 -1.208 0.238 -1.541
C9 -0.803 0.864 -2.602
C10 -1.643 1.209 -3.773
C11 -1.337 1.866 -4.908
C12 -0.226 2.636 -5.169
F13 0.422 2.094 -6.354
F14 -0.371 3.852 -5.487
C15 -0.641 -1.503 2.891
C16 0.112 -1.782 4.204
H17 3.115 -2.077 5.241
H18 1.585 -2.499 5.852
H19 2.991 -0.863 3.173
H20 2.046 -0.214 1.139
H21 -1.744 -1.001 0.672
H22 0.597 0.357 -0.457
H23 -2.230 -0.053 -1.509
H24 0.231 1.419 -2.671
H25 -2.792 0.813 -3.703
H26 -2.240 1.971 -5.738
H27 0.626 2.426 -4.406
H28 -1.658 -1.855 3.005
H29 -0.430 -2.145 4.962

Displacements:
N1 0.028 -0.013 0.092
C2 0.001 0.022 0.006
C3 0.039 -0.047 -0.013
C4 0.065 0.065 0.131
C5 -0.068 -0.067 -0.017
C6 0.093 -0.050 -0.066
C7 -0.009 0.020 0.006
C8 -0.015 -0.066 0.018
C9 0.007 -0.131 0.051
C10 0.050 0.009 0.008
C11 0.098 -0.023 -0.004
C12 -0.063 0.041 0.026
F13 0.022 -0.003 -0.021
F14 0.040 -0.062 -0.046
C15 0.015 -0.045 -0.093
C16 0.085 -0.026 0.051
H17 0.042 -0.124 -0.072
H18 -0.076 -0.032 -0.173
H19 -0.141 -0.040 -0.013
H20 0.124 0.085 0.008
H21 0.057 -0.030 -0.001
H22 -0.057 -0.111 -0.005
H23 -0.032 0.053 0.016
H24 0.038 0.015 0.010
H25 -0.122 0.074 -0.009
H26 -0.059 0.003 -0.056
H27 0.044 -0.115 0.001
H28 0.063 -0.210 0.073
H29 0.075 0.021 -0.040

Forces:
N1 269.2 276.0 -409.5
C2 219.2 -88.2 254.2
C3 -728.8 -166.2 254.9
C4 -319.3 87.9 -741.4
C5 607.8 269.5 -151.5
C6 -364.7 -144.7 229.5
C7 -162.7 -108.5 -75.3
C8 -33.8 -12.1 133.6
C9 232.9 383.1 -383.7
C10 -264.1 -163.2 70.9
C11 -622.3 -98.0 -101.2
C12 673.3 -312.1 -40.1
F13 -52.6 -1.5 57.8
F14 -101.0 341.2 -5.1
C15 -76.5 -263.2 605.1
C16 -140.4 182.3 -565.4
H17 -207.8 17.2 99.1
H18 -107.1 -290.6 189.1
H19 974.3 170.7 71.3
H20 -153.1 -86.1 240.6
H21 58.1 8.3 -49.5
H22 350.0 160.6 -55.5
H23 -63.8 -58.6 22.9
H24 -172.9 -154.7 49.4
H25 287.2 73.3 -20.5
H26 237.6 -23.1 211.1
H27 -142.4 99.2 -84.1
H28 -25.1 24.7 -70.7
H29 -171.1 -123.0 263.8

Work:
N1 16.9
C2 0.1
C3 12.0
C4 56.1
C5 28.4
C6 20.9
C7 0.6
C8 -1.9
C9 34.1
C10 7.1
C11 29.2
C12 28.1
F13 1.2
F14 12.5
C15 22.8
C16 22.8
H17 9.0
H18 7.6
H19 72.6
H20 12.2
H21 -1.6
H22 18.7
H23 0.3
H24 4.2
H25 14.7
H26 13.0
H27 8.9
H28 6.0
H29 13.0

Sum of the work: 469.3 kJ/mol. Energy above the relaxed shape: 471.5 kJ/mol

**OCC/C(CB(O)O)=N\O**

Positions:
O1 0.120 -2.065 -0.147
C2 1.240 -1.367 0.286
C3 1.421 -0.021 -0.498
C4 0.115 0.654 -0.757
C5 -0.505 1.544 0.234
B6 -1.249 0.829 1.434
O7 -1.519 -0.452 1.496
O8 -1.659 1.645 2.428
N9 -0.571 0.401 -1.767
O10 0.044 -0.553 -2.607
H11 0.032 -1.941 -1.102
H12 2.124 -1.954 0.201
H13 1.112 -1.172 1.327
H14 1.959 -0.206 -1.429
H15 2.103 0.630 0.106
H16 -1.193 2.228 -0.239
H17 0.283 2.235 0.663
H18 -1.145 -1.040 0.780
H19 -2.139 1.159 3.099
H20 -0.568 -0.597 -3.377

Displacements:
O1 0.013 -0.011 0.004
C2 -0.015 -0.031 0.001
C3 -0.027 0.002 -0.017
C4 -0.021 0.000 0.008
C5 -0.031 -0.034 -0.002
B6 0.002 -0.022 0.015
O7 0.013 0.019 0.017
O8 0.025 -0.012 -0.003
N9 -0.009 -0.017 0.045
O10 0.002 0.033 0.016
H11 -0.028 0.040 0.010
H12 -0.026 -0.003 0.015
H13 0.018 -0.028 -0.017
H14 0.008 0.014 -0.004
H15 0.025 -0.011 -0.005
H16 0.016 0.018 0.028
H17 0.000 -0.008 0.008
H18 0.018 -0.012 0.005
H19 0.031 0.006 0.011
H20 -0.012 0.015 -0.003

Forces:
O1 -94.8 -47.8 -33.0
C2 24.9 142.7 -66.5
C3 128.2 -8.4 102.7
C4 114.6 -4.6 112.9
C5 120.9 128.0 105.6
B6 46.1 144.6 -62.6
O7 7.5 -274.9 -72.6
O8 -19.2 49.3 52.0
N9 -144.2 -13.4 -186.8
O10 -52.7 -42.8 -107.8
H11 4.5 -7.8 8.2
H12 79.3 -47.8 -27.5
H13 -24.6 21.3 72.5
H14 -27.7 -7.0 1.0
H15 -67.5 -37.6 -34.7
H16 -40.8 3.4 -25.8
H17 -68.1 -74.9 -29.2
H18 -45.0 69.5 85.0
H19 -6.6 -3.8 11.3
H20 65.0 12.1 95.6

Work:
O1 0.4
C2 2.4
C3 2.6
C4 0.8
C5 4.2
B6 2.0
O7 3.2
O8 0.6
N9 3.4
O10 1.6
H11 0.2
H12 1.2
H13 1.1
H14 0.2
H15 0.6
H16 0.7
H17 -0.2
H18 0.6
H19 0.1
H20 0.4

Sum of the work: 26.0 kJ/mol. Energy above the relaxed shape: 26.1 kJ/mol